## Conformers, computed (gas phase, atoms numbered as in the SMILES, hydrogens last, ±0.1 kcal/mol)

### CNCOC(=O)[C@@H]1NC[C@@H]([P@@](CO)COC)C[C@@H]1C(C)(C)C

conformer  shape                                                                                                                                                       ΔE (kcal/mol)
1          C1-N2-C3-O4 62°; N2-C3-O4-C5 179°; C3-O4-C5-O6 3°; O4-C5-C7-N8 177°; C9-C10-P11-C12 -157°; C5 on C7 equatorial; P11 on C10 equatorial; C19 on C18 axial     0.00
2          C1-N2-C3-O4 59°; N2-C3-O4-C5 72°; C3-O4-C5-O6 -2°; O4-C5-C7-N8 -4°; C9-C10-P11-C12 -177°; C5 on C7 equatorial; P11 on C10 equatorial; C19 on C18 axial      1.62
3          C1-N2-C3-O4 66°; N2-C3-O4-C5 80°; C3-O4-C5-O6 -5°; O4-C5-C7-N8 -166°; C9-C10-P11-C12 95°; C5 on C7 equatorial; P11 on C10 equatorial; C19 on C18 axial      1.88
4          C1-N2-C3-O4 158°; N2-C3-O4-C5 72°; C3-O4-C5-O6 -1°; O4-C5-C7-N8 -48°; C9-C10-P11-C12 -177°; hydrogen bond O13-H···O15 1.95 Å                                2.08
5          C1-N2-C3-O4 -88°; N2-C3-O4-C5 -83°; C3-O4-C5-O6 -3°; O4-C5-C7-N8 -172°; C9-C10-P11-C12 -171°; C5 on C7 equatorial; P11 on C10 equatorial; C19 on C18 axial  3.19

### CNCOC(=O)[C@@H]1NC[C@@H]([P@](CO)COC)C[C@@H]1C(C)(C)C

conformer  shape                                                                                                                                                                                        ΔE (kcal/mol)
1          C1-N2-C3-O4 -59°; N2-C3-O4-C5 -73°; C3-O4-C5-O6 2°; O4-C5-C7-N8 -123°; C9-C10-P11-C12 17°; C5 on C7 axial; P11 on C10 axial; C19 on C18 equatorial; hydrogen bond O13-H···O15 2.29 Å         0.00
2          C1-N2-C3-O4 -65°; N2-C3-O4-C5 169°; C3-O4-C5-O6 1°; O4-C5-C7-N8 66°; C9-C10-P11-C12 -73°; hydrogen bond O13-H···O15 1.95 Å                                                                   0.16
3          C1-N2-C3-O4 -175°; N2-C3-O4-C5 176°; C3-O4-C5-O6 1°; O4-C5-C7-N8 -156°; C9-C10-P11-C12 -67°; C5 on C7 equatorial; P11 on C10 equatorial; C19 on C18 axial; hydrogen bond O13-H···O15 1.96 Å  1.47
4          C1-N2-C3-O4 62°; N2-C3-O4-C5 179°; C3-O4-C5-O6 2°; O4-C5-C7-N8 -156°; C9-C10-P11-C12 -78°; C5 on C7 equatorial; P11 on C10 equatorial; C19 on C18 axial                                      2.04

### CNCOC(=O)[C@@H]1NC[C@H]([P@](CO)COC)C[C@@H]1C(C)(C)C

conformer  shape                                                                                                                                                                                       ΔE (kcal/mol)
1          C1-N2-C3-O4 56°; N2-C3-O4-C5 71°; C3-O4-C5-O6 4°; O4-C5-C7-N8 61°; C9-C10-P11-C12 163°; C5 on C7 axial; P11 on C10 equatorial; C19 on C18 equatorial; hydrogen bond O13-H···O15 2.20 Å      0.00
2          C1-N2-C3-O4 -66°; N2-C3-O4-C5 107°; C3-O4-C5-O6 6°; O4-C5-C7-N8 71°; C9-C10-P11-C12 -73°; C5 on C7 axial; P11 on C10 equatorial; C19 on C18 equatorial; hydrogen bond N2-H···O13 2.21 Å     0.17
3          C1-N2-C3-O4 -61°; N2-C3-O4-C5 -176°; C3-O4-C5-O6 0°; O4-C5-C7-N8 62°; C9-C10-P11-C12 165°; C5 on C7 axial; P11 on C10 equatorial; C19 on C18 equatorial; hydrogen bond O13-H···O15 2.01 Å   2.18
4          C1-N2-C3-O4 -60°; N2-C3-O4-C5 -80°; C3-O4-C5-O6 3°; O4-C5-C7-N8 41°; C9-C10-P11-C12 48°; hydrogen bond N8-H···O15 2.16 Å                                                                    5.09
5          C1-N2-C3-O4 81°; N2-C3-O4-C5 176°; C3-O4-C5-O6 -1°; O4-C5-C7-N8 -120°; C9-C10-P11-C12 -83°; C5 on C7 axial; P11 on C10 equatorial; C19 on C18 equatorial; hydrogen bond O13-H···O15 2.08 Å  5.98

### C[C@@H]1OC[C@@H]2OCS[C@@H](NCc3ccccc3)[C@@H]2S1

conformer  shape                                                                                                                                                                           ΔE (kcal/mol)
1          S8-C9-N10-C11 -69°; C9-N10-C11-C12 -70°; N10-C11-C12-C13 126°                                                                                                                   0.00
2          S8-C9-N10-C11 -78°; C9-N10-C11-C12 67°; N10-C11-C12-C13 69°; C1 on C2 equatorial; O6 on C5 axial; C9 on C18 equatorial; C4 on C5 equatorial; N10 on C9 axial; S19 on C18 axial  0.48
3          S8-C9-N10-C11 -68°; C9-N10-C11-C12 175°; N10-C11-C12-C13 70°                                                                                                                    0.62
4          S8-C9-N10-C11 -67°; C9-N10-C11-C12 -66°; N10-C11-C12-C13 135°                                                                                                                   1.04
5          S8-C9-N10-C11 -139°; C9-N10-C11-C12 -72°; N10-C11-C12-C13 112°                                                                                                                  1.55

### C[C@@H]1OC[C@@H]2OCS[C@@H](NCc3ccccc3)[C@H]2S1

conformer  shape                                                            ΔE (kcal/mol)
1          S8-C9-N10-C11 -62°; C9-N10-C11-C12 -66°; N10-C11-C12-C13 135°    0.00
2          S8-C9-N10-C11 -67°; C9-N10-C11-C12 98°; N10-C11-C12-C13 -136°    1.73
3          S8-C9-N10-C11 -150°; C9-N10-C11-C12 55°; N10-C11-C12-C13 71°     2.11
4          S8-C9-N10-C11 -143°; C9-N10-C11-C12 177°; N10-C11-C12-C13 -109°  2.59

### C[C@@H]1OC[C@H]2OCS[C@@H](NCc3ccccc3)[C@@H]2S1

conformer  shape                                                                                                                                                                                             ΔE (kcal/mol)
1          S8-C9-N10-C11 -65°; C9-N10-C11-C12 -66°; N10-C11-C12-C13 -47°; C1 on C2 equatorial; O6 on C5 equatorial; C9 on C18 equatorial; C4 on C5 equatorial; N10 on C9 equatorial; S19 on C18 equatorial   0.00
2          S8-C9-N10-C11 -65°; C9-N10-C11-C12 -174°; N10-C11-C12-C13 44°; C1 on C2 equatorial; O6 on C5 equatorial; C9 on C18 equatorial; C4 on C5 equatorial; N10 on C9 equatorial; S19 on C18 equatorial   0.83
3          S8-C9-N10-C11 76°; C9-N10-C11-C12 -172°; N10-C11-C12-C13 -128°; C1 on C2 equatorial; O6 on C5 equatorial; C9 on C18 equatorial; C4 on C5 equatorial; N10 on C9 equatorial; S19 on C18 equatorial  2.54
4          S8-C9-N10-C11 -128°; C9-N10-C11-C12 53°; N10-C11-C12-C13 66°; C1 on C2 equatorial; O6 on C5 equatorial; C9 on C18 equatorial; C4 on C5 equatorial; N10 on C9 equatorial; S19 on C18 equatorial    4.36